# Geometry and vibrations (computed, gas phase, Å, at the energy minimum)

## CC(=O)OCC(=O)/C=C(/O)F, C6H7FO4

Vibrational wavenumbers, cm⁻¹: 43, 58, 64, 87, 109, 149, 161, 257, 282, 321, 332, 423, 452, 543, 592, 608, 642, 657, 733, 831, 835, 866, 948, 1008, 1042, 1071, 1127, 1197, 1230, 1280, 1284, 1315, 1399, 1409, 1424, 1464, 1482, 1488, 1744, 1768, 1812, 3068, 3083, 3143, 3145, 3184, 3232, 3831
Zero-point energy: 81.8 kcal/mol
Entropy at 298.15 K (vibrations below 60 cm^-1 counted as 60): 452.7 J/(mol K)
Rotational constants (GHz): 2.870, 0.525, 0.491

18
C6H7FO4
C -1.685 -0.027 1.349
O -0.806 -0.988 0.981
C 0.382 -0.497 0.395
F 2.947 0.262 -0.258
H 0.793 0.324 0.980
C 1.223 0.508 -1.832
O -1.426 1.147 1.316
H 4.285 1.133 -1.722
H -3.593 0.128 2.261
C 0.119 -0.031 -1.031
H -2.797 -1.457 2.474
H -3.491 -1.028 0.915
H 0.975 0.838 -2.828
C -2.979 -0.632 1.791
H 1.087 -1.325 0.394
C 2.496 0.631 -1.456
O 3.464 1.124 -2.222
O -0.994 -0.110 -1.506

## CC(=O)OCC(=O)/C=C(\O)N(C)C, C8H13NO4

Vibrational wavenumbers, cm⁻¹: 28, 34, 45, 57, 76, 77, 112, 138, 152, 184, 232, 264, 311, 317, 373, 422, 486, 538, 543, 573, 605, 643, 679, 710, 757, 863, 871, 969, 1005, 1041, 1048, 1071, 1079, 1096, 1103, 1134, 1170, 1191, 1238, 1266, 1290, 1307, 1330, 1383, 1411, 1450, 1458, 1464, 1480, 1488, 1489, 1501, 1510, 1514, 1534, 1574, 1620, 1711, 1810, 2530, 3031, 3036, 3064, 3090, 3101, 3106, 3139, 3148, 3151, 3182, 3192, 3276
Zero-point energy: 132.8 kcal/mol
Entropy at 298.15 K (vibrations below 60 cm^-1 counted as 60): 517.6 J/(mol K)
Rotational constants (GHz): 1.247, 0.450, 0.357

26
C8H13NO4
C 1.237 1.134 0.194
H 3.271 2.239 1.217
C 2.041 -0.917 1.186
C -1.996 0.649 -1.749
H -2.873 1.185 -1.396
C -2.825 -1.084 -0.390
O -3.319 -0.284 0.357
N 2.149 0.508 0.951
H 0.629 2.713 -0.580
H -1.875 -2.970 -0.127
H 1.054 -1.168 1.568
C -0.775 1.273 -1.112
H -3.476 -2.823 0.636
C 3.363 1.174 1.386
O 1.431 2.416 -0.005
H 2.780 -1.194 1.932
C 0.124 0.495 -0.366
C -2.883 -2.575 -0.236
H 4.226 0.797 0.836
H 2.228 -1.491 0.277
H -1.910 0.757 -2.828
O -2.130 -0.750 -1.500
O -0.637 2.507 -1.321
H 3.516 0.990 2.449
H -3.316 -3.021 -1.128
H -0.035 -0.560 -0.250

## CC(=O)OCC(=O)/C=C(/O)c1ccc(C#N)cc1, C13H11NO4

Vibrational wavenumbers, cm⁻¹: 26, 34, 42, 63, 69, 93, 113, 135, 141, 151, 204, 222, 268, 295, 304, 330, 371, 405, 432, 448, 463, 520, 544, 558, 587, 602, 628, 652, 663, 675, 751, 770, 812, 834, 858, 865, 870, 945, 981, 1004, 1008, 1030, 1039, 1065, 1072, 1130, 1136, 1151, 1201, 1224, 1244, 1277, 1293, 1302, 1321, 1340, 1390, 1412, 1432, 1437, 1470, 1481, 1487, 1547, 1602, 1657, 1693, 1761, 1798, 2281, 3066, 3067, 3124, 3145, 3182, 3183, 3185, 3198, 3212, 3214, 3813
Zero-point energy: 136.4 kcal/mol
Entropy at 298.15 K (vibrations below 60 cm^-1 counted as 60): 560.3 J/(mol K)
Rotational constants (GHz): 0.601, 0.264, 0.196

29
C13H11NO4
H -1.948 -2.595 2.277
O -1.513 -0.274 0.422
C 0.281 -1.926 -1.236
C -1.067 -1.348 0.762
C -0.382 -2.294 -0.126
H -0.114 -0.897 -3.687
H 1.811 2.397 -0.541
C 1.470 3.351 -3.005
O -1.609 -0.769 3.055
C 0.322 -0.181 -3.003
H -1.773 1.022 4.842
C -1.186 -1.820 2.206
H 1.394 -2.503 -2.664
H -2.022 1.871 3.321
O 0.399 0.172 2.700
C 1.092 0.393 -0.786
C 0.615 1.101 -3.445
H 0.426 1.388 -4.469
H 1.265 0.121 0.246
H -0.382 -3.344 0.140
C 1.154 2.027 -2.553
C -1.277 1.378 3.942
O 0.791 -2.902 -2.029
C 1.392 1.672 -1.222
H -0.229 -2.224 2.535
C 0.552 -0.540 -1.673
N 1.730 4.419 -3.372
H -0.485 2.076 4.190
C -0.709 0.230 3.172

## CC(=O)OCC(=O)/C=C(\O)c1ccc(C#N)cc1, C13H11NO4

Vibrational wavenumbers, cm⁻¹: 18, 29, 48, 57, 75, 83, 97, 118, 142, 155, 227, 239, 258, 305, 339, 368, 406, 409, 450, 462, 533, 542, 563, 566, 599, 646, 653, 686, 727, 745, 783, 786, 845, 852, 862, 872, 930, 970, 982, 999, 1005, 1038, 1043, 1072, 1086, 1118, 1135, 1172, 1201, 1225, 1267, 1295, 1307, 1311, 1337, 1391, 1409, 1412, 1441, 1463, 1472, 1481, 1487, 1545, 1607, 1653, 1666, 1700, 1812, 2282, 3067, 3068, 3125, 3145, 3184, 3202, 3205, 3208, 3216, 3227, 3230
Zero-point energy: 136.9 kcal/mol
Entropy at 298.15 K (vibrations below 60 cm^-1 counted as 60): 556.1 J/(mol K)
Rotational constants (GHz): 1.672, 0.136, 0.131

29
C13H11NO4
O 0.629 -2.333 -0.425
C -0.172 -1.557 -2.537
H -1.159 -1.116 -2.681
C 0.182 -0.026 -0.571
O -2.072 -3.146 -1.750
C 0.492 1.564 1.344
C 0.246 -1.369 -1.091
H -0.171 -5.482 -2.156
C 0.360 4.059 2.575
C 0.547 0.230 0.718
O 0.965 -0.730 1.532
C -1.181 -3.643 -2.386
C 0.347 3.969 1.181
C -1.025 -5.094 -2.708
H 0.422 2.669 -0.505
C 0.520 1.664 2.736
N 0.215 6.381 3.719
H -0.199 0.765 -1.197
C 0.413 2.727 0.574
H 0.934 -1.571 1.007
H 0.546 -1.056 -3.183
H -1.923 -5.626 -2.418
C 0.450 2.904 3.352
H 0.591 0.765 3.329
H -0.826 -5.226 -3.769
O -0.164 -2.919 -2.913
C 0.282 5.344 3.208
H 0.463 2.984 4.429
H 0.290 4.870 0.587

## CC(=O)OCC(=O)/C=C/O, C6H8O4

Vibrational wavenumbers, cm⁻¹: 36, 58, 80, 94, 106, 161, 222, 300, 320, 323, 446, 470, 528, 548, 598, 656, 766, 816, 860, 939, 1000, 1012, 1041, 1065, 1072, 1145, 1157, 1270, 1303, 1311, 1333, 1389, 1410, 1425, 1464, 1481, 1488, 1678, 1767, 1813, 3061, 3068, 3120, 3145, 3166, 3183, 3222, 3810
Zero-point energy: 86.8 kcal/mol
Entropy at 298.15 K (vibrations below 60 cm^-1 counted as 60): 434.8 J/(mol K)
Rotational constants (GHz): 4.063, 0.561, 0.553

18
C6H8O4
H 0.722 2.481 -2.545
C 1.001 -2.727 1.233
H -1.335 0.518 0.932
C -0.020 -1.878 1.057
O 0.330 2.184 0.467
H -0.784 3.337 -2.237
C 0.153 3.017 -1.787
H -0.923 -1.951 1.653
O 1.048 -0.657 -0.674
H 0.241 -3.768 2.622
H -1.992 -0.500 -0.369
H 0.719 3.871 -1.434
C 0.086 -0.817 0.046
H 1.900 -2.643 0.639
O 1.058 -3.738 2.114
O -0.956 1.096 -1.022
C -1.133 0.087 -0.050
C -0.115 2.089 -0.646